Effects of one substituent (calculated, gas phase, 298.15 K, ±0.5 kcal/mol)

Bond dissociation enthalpy

substituent: molecule; product; bond dissociation enthalpy (kcal/mol)
mercapto: C=CCOc1cccc(S)c1; C=CC[O] + Sc1c[c]ccc1; 101.9
phenyl: C=CCOc1cccc(-c2ccccc2)c1; C=CC[O] + [c]1cccc(-c2ccccc2)c1; 101.9
vinyl: C=CCOc1cccc(C=C)c1; C=CC[O] + C=Cc1c[c]ccc1; 102.0
trifluoromethyl: C=CCOc1cccc(C(F)(F)F)c1; C=CC[O] + FC(F)(F)c1c[c]ccc1; 102.7
nitro: C=CCOc1cccc([N+](=O)[O-])c1; C=CC[O] + O=[N+]([O-])c1c[c]ccc1; 103.0

substituent: molecule; product; bond dissociation enthalpy (kcal/mol)
ethynyl: C#CC(NC(=O)c1ccccc1)c1ccccc1; C#C[CH]c1ccccc1 + [NH]C(=O)c1ccccc1; 72.0
vinyl: C=CC(NC(=O)c1ccccc1)c1ccccc1; C=C[CH]c1ccccc1 + [NH]C(=O)c1ccccc1; 72.5
amino: NC(NC(=O)c1ccccc1)c1ccccc1; N[CH]c1ccccc1 + [NH]C(=O)c1ccccc1; 79.9
chloro: O=C(NC(Cl)c1ccccc1)c1ccccc1; [NH]C(=O)c1ccccc1 + Cl[CH]c1ccccc1; 81.4
hydroxy: O=C(NC(O)c1ccccc1)c1ccccc1; [NH]C(=O)c1ccccc1 + O[CH]c1ccccc1; 85.8

Proton affinity

substituent: molecule; product; proton affinity (kcal/mol)
hydroxy: COCCC(=O)O; COCCC(O)=[OH+]; 206.2
ethynyl: C#CC(=O)CCOC; C#CC(=[OH+])CCOC; 207.0
acetoxy: COCCC(=O)OC(C)=O; COCCC(=[OH+])OC(C)=O; 208.7
amino: COCCC(N)=O; COCCC(N)=[OH+]; 219.3
dimethylamino: COCCC(=O)N(C)C; COCCC(=[OH+])N(C)C; 229.3